# Conformers (calculated, isolated molecules, atoms numbered as in the SMILES, hydrogens last, ±0.1 kcal/mol)

## O=C(O)COC(=O)c1cccc(Br)c1

conformer,shape,energy above the lowest (kcal/mol)
1,O1-C2-O3-H15 0°; O1-C2-C4-O5 5°; C2-C4-O5-C6 74°; C4-O5-C6-O7 4°; O5-C6-C8-C9 -176°,0.00
2,O1-C2-O3-H15 0°; O1-C2-C4-O5 5°; C2-C4-O5-C6 74°; C4-O5-C6-O7 4°; O5-C6-C8-C9 4°,0.11
3,O1-C2-O3-H15 2°; O1-C2-C4-O5 -167°; C2-C4-O5-C6 70°; C4-O5-C6-O7 1°; O5-C6-C8-C9 -177°,0.75
4,O1-C2-O3-H15 0°; O1-C2-C4-O5 -1°; C2-C4-O5-C6 -179°; C4-O5-C6-O7 0°; O5-C6-C8-C9 180°,1.35

## CC(=O)C/C=C\C(=O)CNC(C)=O

conformer,shape,energy above the lowest (kcal/mol)
1,C1-C2-C4-C5 -177°; C2-C4-C5-C6 -179°; C5-C6-C7-O8 0°; C6-C7-C9-N10 180°; C7-C9-N10-C11 -174°,0.00
2,C1-C2-C4-C5 160°; C2-C4-C5-C6 -70°; C5-C6-C7-O8 3°; C6-C7-C9-N10 179°; C7-C9-N10-C11 -178°,0.37
3,C1-C2-C4-C5 -91°; C2-C4-C5-C6 105°; C5-C6-C7-O8 -16°; C6-C7-C9-N10 -179°; C7-C9-N10-C11 173°,0.94
4,C1-C2-C4-C5 82°; C2-C4-C5-C6 -97°; C5-C6-C7-O8 -13°; C6-C7-C9-N10 -161°; C7-C9-N10-C11 65°,2.01
5,C1-C2-C4-C5 179°; C2-C4-C5-C6 108°; C5-C6-C7-O8 126°; C6-C7-C9-N10 161°; C7-C9-N10-C11 -91°,2.21

## CC(=O)OB(O)c1ccccc1

conformer,shape,energy above the lowest (kcal/mol)
1,C1-C2-O4-B5 179°; C2-O4-B5-O6 0°; O4-B5-O6-H16 0°; O4-B5-C7-C8 -1°; hydrogen bond O6-H···O3 1.86 Å,0.00
2,C1-C2-O4-B5 -160°; C2-O4-B5-O6 -138°; O4-B5-O6-H16 6°; O4-B5-C7-C8 -175°,6.65
3,C1-C2-O4-B5 79°; C2-O4-B5-O6 -4°; O4-B5-O6-H16 176°; O4-B5-C7-C8 167°,7.74
4,C1-C2-O4-B5 161°; C2-O4-B5-O6 141°; O4-B5-O6-H16 171°; O4-B5-C7-C8 157°,7.77
5,C1-C2-O4-B5 66°; C2-O4-B5-O6 -165°; O4-B5-O6-H16 1°; O4-B5-C7-C8 23°,7.97

## CC(=O)O/C=C/C=C/C=C/Cl

conformer,shape,energy above the lowest (kcal/mol)
1,C1-C2-O4-C5 180°; C2-O4-C5-C6 -179°; C5-C6-C7-C8 180°; C7-C8-C9-C10 180°,0.00
2,C1-C2-O4-C5 180°; C2-O4-C5-C6 -180°; C5-C6-C7-C8 -179°; C7-C8-C9-C10 33°,3.11
3,C1-C2-O4-C5 179°; C2-O4-C5-C6 180°; C5-C6-C7-C8 30°; C7-C8-C9-C10 180°,3.12
4,C1-C2-O4-C5 -180°; C2-O4-C5-C6 0°; C5-C6-C7-C8 180°; C7-C8-C9-C10 -180°,3.23
5,C1-C2-O4-C5 180°; C2-O4-C5-C6 -179°; C5-C6-C7-C8 33°; C7-C8-C9-C10 35°,5.95